Bond lengths and angles (computed, isolated molecules, atoms numbered as in the SMILES, hydrogens last)

COCC(C)(C)c1cccc(C(C)(C)C)n1:

bond     length (Å)
C1-O2    1.407
O2-C3    1.410
C3-C4    1.524
C4-C5    1.531
C4-C6    1.525
C4-C7    1.523
C7:C8    1.393
C8:C9    1.386
C9:C10   1.388
C10:C11  1.394
C11-C12  1.522
C12-C13  1.525
C12-C14  1.532
C12-C15  1.531
C11:N16  1.338
N16:C7   1.336

angle       value (degrees)
C1-O2-C3    111.4
O2-C3-C4    109.4
C3-C4-C5    107.9
C3-C4-C6    109.5
C3-C4-C7    108.3
C5-C4-C6    109.6
C5-C4-C7    108.7
C6-C4-C7    112.7
C4-C7-C8    123.2
C4-C7-N16   115.0
C8-C7-N16   121.7
C7-C8-C9    118.5
C8-C9-C10   119.5
C9-C10-C11  118.7

CC(=O)CC/C(O)=C\C(C)C:

bond    length (Å)
C1-C2   1.503
C2=O3   1.216
C2-C4   1.511
C4-C5   1.529
C5-C6   1.502
C6-O7   1.368
C6=C8   1.337
C8-C9   1.499
C9-C10  1.528
C9-C11  1.529

angle       value (degrees)
C1-C2-O3    121.2
C1-C2-C4    116.5
O3-C2-C4    122.3
C2-C4-C5    115.1
C4-C5-C6    113.9
C5-C6-O7    115.6
C5-C6-C8    125.7
O7-C6-C8    118.6
C6-C8-C9    127.5
C8-C9-C10   110.5
C8-C9-C11   110.5
C10-C9-C11  110.1